**Vibrations of CC#CCC(=O)O[C@H](C)CCCO, C10H16O3 (computed, gas phase, harmonic)**

Harmonic vibrations (cm^-1): 15, 59, 66, 77, 98, 117, 125, 154, 190, 207, 218, 250, 266, 314, 338, 365, 400, 425, 450, 467, 481, 579, 618, 670, 767, 799, 819, 882, 917, 932, 956, 982, 1029, 1038, 1062, 1063, 1072, 1113, 1148, 1171, 1180, 1223, 1233, 1245, 1299, 1321, 1339, 1370, 1392, 1397, 1404, 1418, 1423, 1426, 1431, 1460, 1480, 1485, 1490, 1497, 1500, 1512, 1517, 1790, 2323, 3033, 3036, 3044, 3049, 3050, 3051, 3076, 3089, 3091, 3095, 3112, 3127, 3128, 3131, 3144, 3781
Zero-point energy: 651 kJ/mol
Entropy at 298.15 K (vibrations below 60 cm^-1 counted as 60): 516.5 J/(mol K)
Rotational constants (GHz): 0.877, 0.663, 0.410